**Calculated heats of reaction (gas phase, 298.15 K, from a machine-learned potential, ±0.03 eV)**

reaction,reaction enthalpy (eV),Gibbs energy of reaction (eV)
COC(=O)C1CCCC1SC + ClCl ⇌ COC(=O)C1CC(Cl)CC1SC + Cl,-1.340,-1.302
COC(=O)C1CCCC1SC + C ⇌ COC=O + CSC1CCCC1C,0.414,0.296
COC(=O)C1CCCC1SC + ClCl ⇌ COC(=O)C1C(Cl)CCC1SC + Cl,-1.318,-1.286
COC(=O)C1CCCC1SC + OO ⇌ COC(=O)C1CCCC1S(C)=O + O,-2.347,-2.271
COC(=O)C1CCCC1SC + O ⇌ CO + CSC1CCCC1C(=O)O,0.221,0.165
COC(=O)C1CCCC1[N+](=O)[O-] + ClCl ⇌ O=C(OCCl)C1CCCC1[N+](=O)[O-] + Cl,-1.212,-1.176
COC(=O)C1CCCC1[N+](=O)[O-] + O ⇌ CO + O=C(O)C1CCCC1[N+](=O)[O-],0.227,0.172
COC(=O)C1CCCC1[N+](=O)[O-] + ClCl ⇌ COC(=O)C1CC(Cl)CC1[N+](=O)[O-] + Cl,-1.307,-1.266
COC(=O)C1CCCC1[N+](=O)[O-] + C ⇌ CC1CCCC1[N+](=O)[O-] + COC=O,0.347,0.253
COC(=O)C1CCCC1[N+](=O)[O-] + 3 [H][H] ⇌ COC(=O)C1CCCC1N + 2 O,-4.495,-4.369
COC1CCCC1Br + ClCl ⇌ ClCOC1CCCC1Br + Cl,-1.381,-1.346
COC1CCCC1Br ⇌ COC1=CCCC1 + Br,0.530,0.080
COC1CCCC1Br + N ⇌ COC1CCCC1N + Br,0.234,0.250
COC1CCCC1Br + Cl ⇌ COC1CCCC1Cl + Br,0.091,0.086
COC1CCCC1Br + ClCl ⇌ COC1C(Cl)CCC1Br + Cl,-1.256,-1.204
COC1CCCC1Br ⇌ COC1C=CCC1 + Br,0.742,0.280